Isomers of C7H7ClO3, computed (isolated molecules, 298.15 K, ±0.02 eV)

| isomer | enthalpy above the lowest of these (eV) |
| --- | --- |
| CC#CCC(=O)OC(=O)CCl | 1.391 |
| O=C(CCl)[C@@H](O)c1ccco1 | 1.001 |
| O=C(Cc1ccco1)[C@@H](O)Cl | 0.745 |
| C=C/C=C(\CCl)C(=O)C(=O)O | 0.734 |
| O=C(Cc1ccco1)OCCl | 0.586 |
| CC(=O)Oc1ccc(CCl)o1 | 0.494 |
| C[C@@H](C(=O)O)c1cc(Cl)co1 | 0.173 |
| O=C(O)[C@@H](Cl)Cc1ccco1 | 0.124 |
| O=C(O)Cc1ccc(CCl)o1 | 0.000 |